Calculated electron affinities of radicals (gas phase, 298.15 K, machine-learned potential, ±0.5 kcal/mol):

| radical | anion | electron affinity (kcal/mol) |
| --- | --- | --- |
| [O]CCCCCC(F)(F)F | [O-]CCCCCC(F)(F)F | 49.6 |
| [O]CCCCCCO | [O-]CCCCCCO | 60.1 |